**Isomers of C14H18BNO4S2, computed (isolated molecules, 298.15 K, ±1.3 kJ/mol)**

isomer                                        ΔH relative to the lowest isomer listed (kJ/mol)
C#C[C@@H]1CC[C@](COc2cc(O)ncc2S)(B(O)O)CSC1   0.0
C#C[C@@H]1CC[C@@](COc2cc(O)ncc2S)(B(O)O)CSC1  0.0